Computed enthalpies of homolysis (isolated molecules, 298.15 K, ±0.019 eV):

**CCc1ccc(OC)o1**

bond	radicals formed	enthalpy of homolysis (eV)
C-H	CCc1c[c]c(OC)o1 + hydrogen atom ([H])	5.231
C-H	CCc1[c]cc(OC)o1 + hydrogen atom ([H])	5.179
C-C	ethyl radical ([CH2]C) + COc1cc[c]o1	4.875
C-O	CCc1cc[c]o1 + methoxy radical (C[O])	4.708
C-H	[CH2]Cc1ccc(OC)o1 + hydrogen atom ([H])	4.426
C-H	[CH2]Oc1ccc(CC)o1 + hydrogen atom ([H])	4.283
C-H	C[CH]c1ccc(OC)o1 + hydrogen atom ([H])	3.626
C-C	methyl radical ([CH3]) + [CH2]c1ccc(OC)o1	3.180
C-O	CCc1ccc([O])o1 + methyl radical ([CH3])	1.876

**carboxymethyloxirane (O=C(O)CC1CO1)**

bond	radicals formed	enthalpy of homolysis (eV)
O-H	[O]C(=O)CC1CO1 + hydrogen atom ([H])	4.787
C-O	O=[C]CC1CO1 + hydroxyl radical ([OH])	4.753
C-H	O=C(O)CC1[CH]O1 + hydrogen atom ([H])	4.501
C-H	O=C(O)C[C]1CO1 + hydrogen atom ([H])	4.498
C-H	O=C(O)[CH]C1CO1 + hydrogen atom ([H])	4.019
C-C	[CH2]C(=O)O + [CH]1CO1	3.975
C-C	O=[C]O + [CH2]C1CO1	3.892

**O=C(CS)NCO**

bond	radicals formed	enthalpy of homolysis (eV)
N-H	O=C(CS)[N]CO + hydrogen atom ([H])	4.759
O-H	[O]CNC(=O)CS + hydrogen atom ([H])	4.672
C-N	[NH]C(=O)CS + [CH2]O	4.317
C-N	O=[C]CS + [NH]CO	4.289
C-O	[CH2]NC(=O)CS + hydroxyl radical ([OH])	4.011
C-H	O=C(CS)N[CH]O + hydrogen atom ([H])	4.011
S-H	O=C(C[S])NCO + hydrogen atom ([H])	3.778
C-H	O=C([CH]S)NCO + hydrogen atom ([H])	3.706
C-C	O=[C]NCO + [CH2]S	3.601
C-S	[CH2]C(=O)NCO + sulfanyl radical ([SH])	3.087